Geometry, computed (gas phase, Å, at the energy minimum):

17
C4H9ClO2S
C 1.0256 0.3095 0.3209
S -1.4718 -0.1499 -0.5858
H -2.9829 -1.0042 -2.1731
H 0.3733 -1.6546 -0.2378
H 2.0934 1.1079 2.6269
O 0.5914 0.1126 1.6056
C 0.2794 -0.6286 -0.5922
H 0.6938 2.1071 2.1525
C -1.9259 -1.1759 -1.9874
H 0.5320 0.9089 3.4584
H -1.7559 -2.2231 -1.7411
H 0.6504 -0.5343 -1.6114
H 0.9156 1.3467 0.0039
C 1.0102 1.1258 2.5101
H -1.3383 -0.8712 -2.8512
Cl 2.8067 -0.0343 0.1568
O -1.4970 1.2576 -1.0551
SMILES: CO[C@@H](Cl)C[S@](C)=O

20
C9H7N3O
H 1.3303 -2.2776 -2.1541
C 0.3724 -0.0660 1.5060
O 0.3681 -0.1790 2.7116
C -0.2189 1.7915 -0.9388
H 1.5344 -0.4417 -2.0702
C 1.4729 -1.4539 -0.2231
N -3.4394 0.4106 -0.2803
H 1.2572 3.1614 -1.9821
N -2.4407 1.0723 -0.8112
C 0.5660 2.5192 -1.4935
H 2.4412 -0.3873 1.3785
H 1.7986 0.6333 0.0750
H 1.3746 -2.4148 0.2693
H -1.9905 -1.0699 2.2238
N -3.2808 -0.3403 0.8056
C -0.9437 0.1676 0.8131
C -1.1964 0.9725 -0.2910
C -2.0694 -0.4531 1.3392
C 1.6203 -0.2572 0.6752
C 1.4439 -1.3876 -1.5529
SMILES: C#Cc1nnncc1C(=O)CC=C

24
C8H12O4
H 1.1788 2.5146 -3.1315
C -0.8103 -1.6391 1.7334
H 0.1153 0.2262 -0.1344
H -0.2017 -2.3525 2.2919
H -0.2269 0.1104 2.9045
C 1.1135 2.7840 0.1006
H -1.6127 -4.5544 -1.5272
H 2.1720 3.0101 0.2759
H 2.4221 3.2578 -2.1002
H -1.9149 -2.8358 -1.8817
H 0.7979 3.9750 -2.1903
O 0.7158 2.3089 2.3646
C 0.1388 0.5325 0.8988
C 1.3556 3.0343 -2.1951
C 0.6474 1.8843 1.2284
O -1.6432 -3.9971 0.9714
H -1.8218 -1.7061 2.1383
C -1.2795 -3.2455 0.1054
O -0.8236 -2.0010 0.3526
C -1.2678 -3.5403 -1.3633
O 0.9230 2.1857 -1.1549
C -0.2766 -0.2629 1.8874
H -0.2611 -3.4155 -1.7559
H 0.5600 3.7264 0.1815
SMILES: COCC(=O)/C=C/COC(C)=O

24
C8H12O4
C 1.1556 -1.9715 -1.5956
O -0.0560 -2.0856 -2.3264
C -0.9647 1.6017 0.7504
C 0.8192 0.9119 2.1115
H -2.0848 -0.1865 1.3118
C -0.9279 0.1660 -1.9208
H -1.7140 2.3872 0.8177
O -0.7982 1.3542 -2.1444
H 0.4126 -0.4124 -3.4684
C 1.3737 0.9135 3.5040
C -0.4165 -0.8653 -2.9170
H -2.0289 -1.3499 -0.7837
H -1.2244 -1.0753 -3.6206
H 0.7465 0.2896 4.1385
C -1.5974 -0.3613 -0.7114
H 1.0811 -1.2312 -0.7955
C -1.6039 0.2830 0.4606
H 1.3616 1.9204 3.9130
O -0.3542 1.5701 2.0558
H 1.9772 -1.6939 -2.2615
H 2.3831 0.5193 3.4882
H 1.3567 -2.9468 -1.1636
H -0.2299 1.8745 0.0011
O 1.3338 0.3885 1.1561
SMILES: COCC(=O)/C=C\COC(C)=O

11
C2H3N3OS2
N 0.9643 0.4334 0.3896
N 2.1743 1.0447 0.4560
N 2.6847 1.4043 -0.6504
H -1.6922 0.3789 0.8165
H -2.6507 -0.9925 0.1924
H -0.1250 -1.0981 1.3891
C 0.5409 0.3418 -0.8560
S 1.6662 1.0142 -1.9421
O -0.9588 -1.5238 1.1507
C -1.6478 -0.6144 0.3716
S -0.9557 -0.3884 -1.3176
SMILES: OCSc1nnns1

15
C5H6N2OS
C 1.2825 0.7916 2.3156
H -3.3449 -0.2370 -1.5252
N -2.4716 -0.1458 -1.0421
C 1.1403 -0.6572 -1.3014
C 1.0124 0.2693 0.9445
C -1.3372 -0.5258 -1.6716
H 1.9446 1.6551 2.2827
N -0.1724 0.1892 0.4129
H -2.4232 0.2352 -0.1154
H 1.7485 0.0309 2.9394
H 1.4023 -1.0742 -2.2578
H 0.3379 1.0867 2.7633
O -1.2988 -0.9871 -2.7979
C -0.1054 -0.3350 -0.8587
S 2.2850 -0.2959 -0.0882
SMILES: Cc1nc(C(N)=O)cs1